## Effects of one substituent (computed, isolated molecules, 298.15 K, machine-learned potential, ±3 kJ/mol)

### Bond dissociation enthalpy

substituent  molecule                                  product                                           bond dissociation enthalpy (kJ/mol)
carboxy      CC(=O)OCNS(=O)(=O)c1cccc(C(=O)O)c1        CC(=O)OC[N]S(=O)(=O)c1cccc(C(=O)O)c1 + [H]        439
nitro        CC(=O)OCNS(=O)(=O)c1cccc([N+](=O)[O-])c1  CC(=O)OC[N]S(=O)(=O)c1cccc([N+](=O)[O-])c1 + [H]  440
fluoro       CC(=O)OCNS(=O)(=O)c1cccc(F)c1             CC(=O)OC[N]S(=O)(=O)c1cccc(F)c1 + [H]             450
bromo        CC(=O)OCNS(=O)(=O)c1cccc(Br)c1            CC(=O)OC[N]S(=O)(=O)c1cccc(Br)c1 + [H]            451
mercapto     CC(=O)OCNS(=O)(=O)c1cccc(S)c1             CC(=O)OC[N]S(=O)(=O)c1cccc(S)c1 + [H]             452
cyano        CC(=O)OCNS(=O)(=O)c1cccc(C#N)c1           CC(=O)OC[N]S(=O)(=O)c1cccc(C#N)c1 + [H]           455
isopropyl    CC(=O)OCNS(=O)(=O)c1cccc(C(C)C)c1         CC(=O)OC[N]S(=O)(=O)c1cccc(C(C)C)c1 + [H]         460
methylthio   CSc1cccc(S(=O)(=O)NCOC(C)=O)c1            CSc1cccc(S(=O)(=O)[N]COC(C)=O)c1 + [H]            461

substituent    molecule                 product                           bond dissociation enthalpy (kJ/mol)
4-pyridyl      CC(=O)OCN(C=O)Cc1ccncc1  CC(=O)OCN([CH]c1ccncc1)C=O + [H]  379
mercapto       CC(=O)OCN(C=O)CS         CC(=O)OCN([CH]S)C=O + [H]         394
cyclobutyl     CC(=O)OCN(C=O)CC1CCC1    CC(=O)OCN([CH]C1CCC1)C=O + [H]    394
chloromethyl   CC(=O)OCN(C=O)CCCl       CC(=O)OCN([CH]CCl)C=O + [H]       394
H              CC(=O)OCN(C)C=O          [CH2]N(C=O)COC(C)=O + [H]         396
hydroxymethyl  CC(=O)OCN(C=O)CCO        CC(=O)OCN([CH]CO)C=O + [H]        400

### Deprotonation enthalpy

substituent     molecule                           product                               deprotonation enthalpy (kJ/mol)
carboxy         O=C(O)CC(=O)Nc1cccc(C(=O)O)c1      O=C(O)CC(=O)[N-]c1cccc(C(=O)O)c1      1365
methylsulfonyl  CS(=O)(=O)CC(=O)Nc1cccc(C(=O)O)c1  CS(=O)(=O)CC(=O)[N-]c1cccc(C(=O)O)c1  1390
cyano           N#CCC(=O)Nc1cccc(C(=O)O)c1         N#CCC(=O)[N-]c1cccc(C(=O)O)c1         1391
acetamido       CC(=O)NCC(=O)Nc1cccc(C(=O)O)c1     CC(=O)NCC(=O)[N-]c1cccc(C(=O)O)c1     1399
hydroxy         O=C(CO)Nc1cccc(C(=O)O)c1           O=C(CO)[N-]c1cccc(C(=O)O)c1           1399
formyl          O=CCC(=O)Nc1cccc(C(=O)O)c1         O=CCC(=O)[N-]c1cccc(C(=O)O)c1         1405
methyl          CCC(=O)Nc1cccc(C(=O)O)c1           CCC(=O)[N-]c1cccc(C(=O)O)c1           1433
methoxy         COCC(=O)Nc1cccc(C(=O)O)c1          COCC(=O)[N-]c1cccc(C(=O)O)c1          1438